# Electron affinities of radicals, calculated (gas phase, 298.15 K, machine-learned potential, ±2 kJ/mol)

| radical | anion | electron affinity (kJ/mol) |
| --- | --- | --- |
| N#C[CH]c1cccc(CCO)c1 | N#C[CH-]c1cccc(CCO)c1 | 196.0 |
| N#CCc1cccc(CC[O])c1 | N#CCc1cccc(CC[O-])c1 | 231.3 |
| Cc1ccc([O])c(B(O)O)c1 | Cc1ccc([O-])c(B(O)O)c1 | 260.9 |
| Cc1ccc(O)c(B([O])O)c1 | Cc1ccc(O)c(B([O-])O)c1 | 393.8 |
| COC1=C[N]N=C1 | COc1cn[n-]c1 | 239.1 |
| CN(C)c1ccc(C[NH])cc1 | CN(C)c1ccc(C[NH-])cc1 | 88.8 |